A distorted molecule: calculated positions (bohr) and forces (hartree/bohr, ±0.00018); atoms in the order of the SMILES, hydrogens last

CC#C/C(CS)=N\C:

Energy above the relaxed shape: 0.1278 hartree

{"atoms": ["C", "C", "C", "C", "C", "S", "N", "C", "H", "H", "H", "H", "H", "H", "H", "H", "H"],
 "positions": [[-5.225, 0.15, 2.464], [-2.9, 0.466, 1.026], [-0.909, 0.733, 0.169], [1.573, 0.513, -1.012], [3.346, 2.767, -0.021], [4.045, 2.746, 3.589], [2.519, -1.143, -2.384], [1.366, -3.192, -3.064], [-6.263, -2.009, 1.741], [-6.566, 1.815, 1.64], [-5.033, 0.646, 4.371], [4.817, 3.132, -1.317], [1.715, 4.66, -0.223], [5.544, 1.013, 2.742], [-0.422, -3.595, -2.194], [1.049, -3.727, -4.96], [2.263, -4.957, -2.56]],
 "forces": [[-0.0629, -0.0085, -0.0925], [-0.1057, -0.017, 0.0647], [0.1152, -0.0115, -0.0682], [0.0187, 0.0648, 0.0588], [-0.1152, 0.0471, 0.008], [-0.0146, 0.0067, -0.0508], [0.071, 0.0765, 0.0072], [-0.071, -0.1246, -0.0098], [0.0311, 0.0695, 0.035], [0.0226, -0.0436, 0.0186], [0.0027, -0.0108, 0.0293], [0.0256, 0.0013, -0.0027], [0.0542, -0.0515, 0.0051], [0.0248, -0.0243, 0.0125], [-0.0232, 0.0095, 0.0085], [0.0023, 0.0182, -0.0353], [0.0247, -0.0019, 0.0115]]}